Geometry and vibrations (calculated, gas phase, Å, at the energy minimum)

**CCO[C@H]1CN[C@@H](C(=O)[C@H](C)CC(C)C)C1, C13H25NO2**

Frequencies (harmonic, cm-1): 16, 27, 45, 58, 74, 83, 108, 118, 133, 176, 211, 217, 233, 249, 251, 256, 288, 304, 336, 339, 394, 421, 425, 438, 476, 506, 558, 672, 698, 760, 806, 817, 822, 840, 856, 874, 889, 910, 930, 931, 954, 974, 983, 1001, 1006, 1026, 1048, 1059, 1079, 1119, 1126, 1135, 1159, 1161, 1173, 1188, 1197, 1204, 1220, 1236, 1266, 1278, 1292, 1307, 1311, 1325, 1328, 1339, 1364, 1368, 1378, 1394, 1399, 1405, 1407, 1411, 1421, 1440, 1455, 1481, 1484, 1491, 1494, 1499, 1505, 1507, 1510, 1511, 1513, 1518, 1533, 1761, 2987, 3019, 3022, 3022, 3024, 3024, 3030, 3036, 3045, 3050, 3062, 3071, 3077, 3085, 3087, 3092, 3099, 3107, 3109, 3114, 3123, 3130, 3138, 3145, 3570
Zero-point energy: 232.4 kcal/mol
Entropy at 298.15 K (vibrations below 60 cm^-1 counted as 60): 579.3 J/(mol K)
Rotational constants (GHz): 0.652, 0.399, 0.314

41
C13H25NO2
C 0.660 -1.370 -2.876
H 1.888 1.239 -3.372
H -1.099 1.798 1.769
C -1.635 1.324 -1.939
H -0.268 0.362 -3.854
H -1.220 -0.719 1.093
C 0.135 0.055 -2.884
O 0.237 -2.713 -0.312
H -1.956 1.523 -2.968
H -1.017 2.169 -1.617
H -2.509 0.962 -0.011
H 3.060 -0.816 0.790
H 3.138 -0.079 -2.111
C 0.828 -1.658 -0.383
H -1.686 -1.202 4.005
C -2.829 1.165 -1.031
H 1.232 -1.554 -3.786
H -3.425 2.076 -1.031
N 2.225 -0.018 -1.688
C 1.606 -1.348 -1.670
H -0.392 2.218 3.328
C -1.625 -0.161 3.688
O -0.891 0.120 -1.907
H 0.653 1.804 1.971
H -0.135 -2.105 -2.786
C -0.289 1.562 2.463
C 2.227 -0.891 1.487
H -1.665 0.469 4.578
H -0.332 -1.884 2.043
H 2.373 -0.138 2.260
H 0.498 -0.113 3.530
H 0.899 0.323 0.333
H -2.509 0.056 3.085
C -0.310 -0.852 1.686
C 1.365 0.881 -2.483
C -0.358 0.098 2.882
H 2.372 -2.120 -1.742
H -3.452 0.337 -1.365
H 1.068 1.751 -1.897
C 0.891 -0.677 0.767
H 2.248 -1.874 1.959

**CCO[C@H]1CN[C@@H](C(=O)[C@@H](C)CC(C)C)C1, C13H25NO2**

Frequencies (harmonic, cm-1): 18, 30, 36, 52, 75, 106, 115, 143, 160, 181, 218, 231, 240, 258, 261, 271, 298, 308, 320, 371, 379, 416, 436, 453, 473, 514, 548, 634, 722, 762, 794, 824, 831, 849, 885, 900, 909, 932, 936, 938, 968, 979, 980, 999, 1007, 1021, 1055, 1078, 1095, 1107, 1117, 1141, 1149, 1165, 1185, 1189, 1194, 1210, 1226, 1253, 1264, 1281, 1311, 1312, 1314, 1332, 1352, 1356, 1357, 1368, 1381, 1386, 1402, 1405, 1408, 1414, 1422, 1441, 1485, 1487, 1493, 1496, 1498, 1500, 1505, 1507, 1510, 1514, 1518, 1523, 1530, 1746, 2993, 3005, 3018, 3022, 3024, 3025, 3026, 3035, 3046, 3050, 3050, 3055, 3073, 3074, 3092, 3097, 3107, 3111, 3121, 3125, 3126, 3127, 3131, 3147, 3524
Zero-point energy: 233.0 kcal/mol
Entropy at 298.15 K (vibrations below 60 cm^-1 counted as 60): 569.9 J/(mol K)
Rotational constants (GHz): 0.601, 0.459, 0.349

41
C13H25NO2
H 1.819 -2.872 1.833
H 0.659 3.642 -1.690
C 1.706 -2.516 -0.758
C 1.093 2.682 -1.403
H -0.025 1.167 -3.359
H 0.481 0.687 -0.963
C -2.059 1.037 0.231
H -2.769 1.001 -0.597
H 1.570 -1.058 -2.325
C -1.542 -0.392 0.334
H 3.226 -1.454 -1.846
H -0.633 -2.786 0.637
H 2.287 -2.594 -2.822
C 2.232 -1.865 -2.015
H 2.350 -3.346 -0.448
H 0.548 0.537 1.222
H 0.702 -2.910 -0.932
C -0.955 2.047 -0.127
C 1.314 -0.820 2.462
H -1.259 2.322 -2.858
C 1.227 -2.007 1.518
C -2.781 1.480 1.501
H 1.641 2.828 -0.471
C -0.880 -0.858 1.630
H -2.088 1.518 2.342
H -1.659 -0.837 2.397
C -0.731 1.412 -2.564
H 1.807 2.393 -2.174
H -3.195 2.478 1.358
H -0.535 -2.866 2.398
H -0.386 2.285 0.775
C 0.001 1.631 -1.245
C -0.276 -2.270 1.523
N 0.212 0.060 2.050
H -3.602 0.809 1.752
H 2.264 -0.296 2.396
H -1.453 2.977 -0.423
H 1.157 -1.150 3.490
H -1.452 0.600 -2.495
O 1.681 -1.533 0.261
O -1.698 -1.160 -0.593

**CCO[C@H]1CN[C@H](C(=O)OC)C1, C8H15NO3**

Frequencies (harmonic, cm-1): 24, 46, 69, 79, 106, 142, 160, 190, 229, 244, 264, 321, 376, 397, 429, 479, 604, 724, 744, 789, 818, 825, 852, 890, 923, 943, 967, 999, 1047, 1059, 1078, 1096, 1136, 1154, 1172, 1186, 1190, 1213, 1223, 1234, 1261, 1281, 1307, 1321, 1346, 1351, 1382, 1388, 1408, 1443, 1474, 1479, 1492, 1497, 1500, 1508, 1508, 1509, 1534, 1793, 2988, 3019, 3024, 3048, 3050, 3065, 3067, 3080, 3114, 3124, 3130, 3136, 3149, 3182, 3522
Zero-point energy: 147.1 kcal/mol
Entropy at 298.15 K (vibrations below 60 cm^-1 counted as 60): 477.3 J/(mol K)
Rotational constants (GHz): 1.728, 0.463, 0.393

27
C8H15NO3
H 1.146 2.962 -3.377
C 1.916 2.200 -3.294
H 2.002 1.636 -4.215
H 2.860 2.676 -3.044
H -0.040 1.227 2.900
H -2.678 -1.907 1.377
O 1.562 1.244 -2.287
O -0.673 -1.463 1.253
H 0.759 -0.337 2.714
C 0.940 0.727 -0.077
H -1.302 -3.957 1.761
N 1.306 1.120 1.277
H -0.652 -3.830 0.125
H 1.389 -0.233 -0.332
H -1.036 1.590 -0.076
C -0.591 0.592 -0.057
C 1.385 1.767 -1.068
H -2.041 -1.795 -0.267
C -0.827 -0.055 1.306
H -2.370 -4.172 0.368
C -1.810 -2.135 0.747
H -0.995 0.009 -0.882
C 0.318 0.499 2.174
H -1.813 0.185 1.714
O 1.519 2.938 -0.814
H 1.241 2.129 1.322
C -1.516 -3.616 0.751

**CCO[C@H]1CN[C@@H](C(=O)OC)C1, C8H15NO3**

Frequencies (harmonic, cm-1): 41, 58, 71, 88, 126, 154, 169, 200, 207, 254, 297, 340, 373, 400, 454, 486, 589, 671, 752, 809, 823, 834, 871, 880, 928, 939, 974, 986, 1003, 1038, 1074, 1097, 1137, 1156, 1171, 1184, 1189, 1205, 1220, 1242, 1264, 1274, 1310, 1318, 1337, 1358, 1369, 1385, 1407, 1442, 1472, 1481, 1489, 1490, 1496, 1504, 1510, 1512, 1531, 1792, 2991, 3024, 3034, 3037, 3045, 3049, 3064, 3076, 3109, 3128, 3135, 3146, 3152, 3176, 3544
Zero-point energy: 147.2 kcal/mol
Entropy at 298.15 K (vibrations below 60 cm^-1 counted as 60): 469.7 J/(mol K)
Rotational constants (GHz): 1.031, 0.977, 0.628

27
C8H15NO3
H -2.103 1.868 -0.152
H 0.987 -1.466 -2.267
H 1.306 3.428 0.432
H 0.089 -3.502 -0.534
H -0.902 -2.382 -1.481
H 0.166 2.873 -0.828
H -2.041 -0.370 1.934
C 1.180 2.801 -0.444
O 0.997 0.787 -2.095
O 1.449 1.465 -0.004
H -0.867 -2.229 1.238
H -3.434 0.771 0.214
C 1.309 0.533 -0.960
C -0.350 -1.648 0.468
C -2.565 1.272 0.633
C -0.064 -2.452 -0.790
O -1.148 -0.539 0.085
H 1.581 -2.056 1.318
H 1.069 -0.386 1.592
H -0.726 0.775 1.628
H 2.764 -0.879 -0.409
C 1.049 -1.208 0.885
C -1.577 0.264 1.169
C 1.672 -0.859 -0.464
N 1.174 -1.891 -1.369
H -2.894 1.939 1.429
H 1.877 3.089 -1.227

**CCO[C@H]1CN[C@H](C(F)(F)F)N1, C6H11F3N2O**

Frequencies (harmonic, cm-1): 33, 46, 79, 116, 130, 184, 225, 258, 294, 361, 368, 422, 485, 523, 548, 578, 605, 695, 765, 779, 803, 842, 877, 911, 936, 979, 1004, 1017, 1083, 1106, 1130, 1147, 1151, 1169, 1208, 1222, 1244, 1312, 1323, 1327, 1349, 1364, 1384, 1395, 1412, 1422, 1451, 1498, 1503, 1507, 1514, 1520, 3042, 3049, 3058, 3076, 3086, 3102, 3120, 3131, 3154, 3562, 3585
Zero-point energy: 116.6 kcal/mol
Entropy at 298.15 K (vibrations below 60 cm^-1 counted as 60): 448.3 J/(mol K)
Rotational constants (GHz): 2.087, 0.494, 0.459

23
C6H11F3N2O
C 1.892 -0.579 -2.307
N 0.883 -0.062 -0.120
C -1.019 0.086 3.125
H 1.512 -0.812 0.123
H -0.708 1.318 -1.990
C -1.127 -0.523 -1.242
H -2.176 -0.243 -1.259
H -0.692 0.472 4.091
H -1.101 2.045 2.243
H -2.097 -0.066 3.162
C 0.999 0.367 -1.517
F 1.366 -1.804 -2.419
H 1.457 1.352 -1.605
O -1.179 0.703 0.761
C -0.659 1.074 2.032
H -1.015 -1.544 -1.599
F 3.081 -0.719 -1.695
H -0.579 -1.276 0.754
F 2.123 -0.119 -3.532
H -0.538 -0.879 2.978
H 0.422 1.200 1.957
N -0.336 0.384 -2.081
C -0.510 -0.374 0.142

**CCO[C@H]1CN[C@@H](C(F)(F)F)N1, C6H11F3N2O**

Frequencies (harmonic, cm-1): 25, 56, 72, 105, 159, 192, 220, 258, 274, 342, 382, 406, 430, 520, 552, 581, 602, 706, 736, 826, 837, 848, 897, 921, 945, 983, 998, 1051, 1086, 1114, 1133, 1149, 1166, 1190, 1193, 1218, 1274, 1304, 1305, 1319, 1344, 1355, 1384, 1407, 1424, 1443, 1450, 1494, 1496, 1510, 1518, 1536, 2988, 3026, 3039, 3050, 3061, 3065, 3130, 3135, 3152, 3510, 3594
Zero-point energy: 116.5 kcal/mol
Entropy at 298.15 K (vibrations below 60 cm^-1 counted as 60): 449.3 J/(mol K)
Rotational constants (GHz): 1.440, 0.630, 0.531

23
C6H11F3N2O
H -2.788 -2.687 -1.197
F 1.414 0.908 3.395
H -0.393 2.459 -0.951
C 0.489 1.903 -0.649
C 1.169 0.073 2.381
H -0.818 -1.558 -2.224
F 1.927 -1.011 2.560
C 1.480 0.727 1.047
H -0.506 -1.932 -0.520
C -1.125 -1.337 -1.194
F -0.109 -0.304 2.470
C 0.428 0.434 -1.043
H -3.200 -1.030 -1.660
O -0.917 0.042 -0.932
H -0.306 1.647 1.184
H 2.136 -0.561 -0.442
H 0.801 0.215 -2.049
N 0.612 1.866 0.811
H 2.523 1.051 1.101
N 1.271 -0.219 -0.053
C -2.589 -1.636 -0.993
H -2.879 -1.421 0.033
H 1.379 2.370 -1.074